Vibrations of C[Si](C)(C)[C@H]1C[C@@H]2CCC[C@H]2CCS1, C12H24SSi (computed, gas phase, harmonic):

Harmonic vibrations (cm^-1): 39, 56, 82, 107, 125, 144, 156, 160, 169, 178, 187, 205, 216, 244, 267, 275, 284, 326, 350, 443, 458, 491, 551, 597, 630, 650, 679, 685, 701, 705, 757, 766, 777, 807, 835, 856, 863, 864, 886, 895, 934, 934, 955, 984, 1002, 1020, 1049, 1078, 1089, 1107, 1110, 1132, 1162, 1167, 1212, 1245, 1246, 1265, 1284, 1287, 1288, 1294, 1303, 1312, 1324, 1331, 1343, 1350, 1356, 1375, 1390, 1404, 1456, 1460, 1462, 1462, 1468, 1471, 1478, 1482, 1484, 1494, 1497, 1514, 2986, 2998, 3008, 3011, 3019, 3025, 3027, 3027, 3032, 3034, 3038, 3043, 3057, 3063, 3087, 3089, 3094, 3103, 3105, 3107, 3108, 3112, 3113, 3120
Zero-point energy: 884.8 kJ/mol
Entropy at 298.15 K (vibrations below 60 cm^-1 counted as 60): 547.0 J/(mol K)
Rotational constants (GHz): 0.886, 0.347, 0.287